**Reaction energies, calculated (isolated molecules, 298.15 K, ±0.02 eV)**

{"reaction": "FCC=COCCCl + hydrogen, [H][H] → FCCCOCCCl", "delta_h_ev": -1.165, "delta_g_ev": -0.796}
{"reaction": "FCC=COCCCl + hydrogen chloride, Cl → FCCC(Cl)OCCCl", "delta_h_ev": -0.722, "delta_g_ev": -0.242}
{"reaction": "FCC=COCCCl + water, O → OC(CCF)OCCCl", "delta_h_ev": -0.682, "delta_g_ev": -0.167}
{"reaction": "FCC=COCCCl + hydrogen bromide, Br → FCCC(Br)OCCCl", "delta_h_ev": -0.768, "delta_g_ev": -0.284}
{"reaction": "C=C(C)CC(O)O + water, O → CC(CO)CC(O)O", "delta_h_ev": -0.271, "delta_g_ev": 0.224}
{"reaction": "C=C(C)CC(O)O + hydrogen bromide, Br → CC(C)(Br)CC(O)O", "delta_h_ev": -0.728, "delta_g_ev": -0.253}
{"reaction": "C=C(C)CC(O)O + chlorine, ClCl → C=C(C)CC(O)(O)Cl + hydrogen chloride, Cl", "delta_h_ev": -1.455, "delta_g_ev": -1.427}
{"reaction": "C=C(C)CC(O)O + hydrogen chloride, Cl → CC(CCl)CC(O)O", "delta_h_ev": -0.521, "delta_g_ev": -0.064}
{"reaction": "CC(=O)CNC(C)=O + chlorine, ClCl → CC(=O)NC(Cl)C(C)=O + hydrogen chloride, Cl", "delta_h_ev": -1.245, "delta_g_ev": -1.211}
{"reaction": "CC(=O)CNC(C)=O + hydrogen, [H][H] → CC(=O)NCC(C)O", "delta_h_ev": -0.631, "delta_g_ev": -0.190}
{"reaction": "CC(=O)CNC(C)=O + methylamine, CN → CN=C(C)CNC(C)=O + water, O", "delta_h_ev": -0.065, "delta_g_ev": -0.006}
{"reaction": "CC(=O)CNC(C)=O + methanol, CO → COC(C)(O)CNC(C)=O", "delta_h_ev": -0.427, "delta_g_ev": 0.203}
{"reaction": "OCCCC=NO + methane, C → CCCC=NO + methanol, CO", "delta_h_ev": 0.333, "delta_g_ev": 0.191}
{"reaction": "OCCCC=NO + methane, C → C=NO + 1-butanol, CCCCO", "delta_h_ev": 0.399, "delta_g_ev": 0.268}
{"reaction": "OCCCC=NO + chlorine, ClCl → OCCC(Cl)C=NO + hydrogen chloride, Cl", "delta_h_ev": -1.195, "delta_g_ev": -1.217}
{"reaction": "OCCCC=NO → O=CCCC=NO + hydrogen, [H][H]", "delta_h_ev": 0.792, "delta_g_ev": 0.384}
{"reaction": "CC(C)(C)c1csnn1 + chlorine, ClCl → CC(C)(CCl)c1csnn1 + hydrogen chloride, Cl", "delta_h_ev": -1.239, "delta_g_ev": -1.214}
{"reaction": "CC(C)(C)c1csnn1 + nitric acid, O[N+](=O)[O-] → CC(C)(C)c1nnsc1[N+](=O)[O-] + water, O", "delta_h_ev": -0.710, "delta_g_ev": -0.627}
{"reaction": "CC(C)(C)c1csnn1 + methane, C → isobutane, CC(C)C + Cc1csnn1", "delta_h_ev": 0.212, "delta_g_ev": 0.108}
{"reaction": "CC(C)(C)c1csnn1 + chlorine, ClCl → CC(C)(C)c1nnsc1Cl + hydrogen chloride, Cl", "delta_h_ev": -0.937, "delta_g_ev": -0.908}
{"reaction": "NCC=CC[N+](=O)[O-] + hydrogen chloride, Cl → NCCC(Cl)C[N+](=O)[O-]", "delta_h_ev": -0.651, "delta_g_ev": -0.173}
{"reaction": "NCC=CC[N+](=O)[O-] + 3 hydrogen, [H][H] → NCC=CCN + 2 water, O", "delta_h_ev": -4.476, "delta_g_ev": -4.314}
{"reaction": "NCC=CC[N+](=O)[O-] + water, O → NCC(O)CC[N+](=O)[O-]", "delta_h_ev": -0.631, "delta_g_ev": -0.126}
{"reaction": "NCC=CC[N+](=O)[O-] + methane, C → CC=CCN + nitromethane, C[N+](=O)[O-]", "delta_h_ev": 0.149, "delta_g_ev": 0.036}